Geometry, calculated (isolated molecules, Å, at the energy minimum):

29
C10H15N3O
H 4.0019 -1.2556 -1.5812
N 2.2199 -0.3668 -2.0643
C 0.5447 -0.4200 -0.3253
C -1.9569 -0.7364 -0.4178
H -1.9216 -1.8038 -0.2039
C -0.1694 -1.6965 1.9984
C -0.8025 -0.3516 1.7511
H -1.8811 1.7531 0.8161
H -0.2462 0.3933 2.3217
C 0.9979 -0.0623 -1.6096
N 2.6972 -1.4740 -0.0174
H -0.1494 3.4594 0.4874
C 1.4679 -1.1788 0.4030
H 0.6217 0.6961 -3.4143
H -2.9087 -0.3443 -0.0555
H -0.1756 -1.9605 3.0521
C -1.0452 1.5286 0.1472
C 3.0035 -1.0340 -1.2270
O 1.2048 -1.6794 1.6238
C -0.7968 0.0066 0.2588
C 0.1451 2.4108 0.4951
H -1.8311 -0.3489 2.1174
N 0.2476 0.6874 -2.4806
H -1.3915 1.7867 -0.8536
H -0.6740 -2.4886 1.4392
H 0.5434 2.1879 1.4842
H 0.9503 2.2846 -0.2266
H -0.7505 0.6397 -2.4157
H -1.9452 -0.6325 -1.5026

Structure: CC[C@]1(C)CCOc2ncnc(N)c21